Computed geometry (gas phase, Å, at the energy minimum)

18
C7H7F2NO
C 2.818 -0.418 -0.509
H -1.905 0.006 -1.653
F 3.301 -0.403 -1.780
F 3.781 0.135 0.277
C 0.424 -0.135 -0.012
H 2.682 -1.455 -0.206
C -2.044 -0.025 -0.574
C 1.573 0.390 -0.428
C -0.853 0.639 0.124
O -2.232 0.687 2.097
C -2.198 -1.423 -0.172
H 1.661 1.426 -0.731
H -2.959 0.508 -0.324
H 0.385 -1.182 0.277
N -2.264 -2.533 0.143
C -1.155 0.882 1.597
H -0.308 1.271 2.186
H -0.705 1.631 -0.314

Structure: N#CC[C@@H](C=O)/C=C/C(F)F